Isomers (computed, gas phase, 298.15 K)

C8H12O (±0.4 kcal/mol)

isomer,ΔH relative to the lowest isomer listed (kcal/mol)
COC[C@@H]1C=C1C1CC1,58.7
CC(=O)/C=C/C1CCC1,0.0
CC(C)(C)C=C=CC=O,6.9
C#C[C@@H]1C[C@@H](CC)CO1,20.6
COCC#CCC1CC1,44.8

C3H8N2O3S2 (±0.5 kcal/mol)

isomer,ΔH relative to the lowest isomer listed (kcal/mol)
NC(=O)CNS(=O)(=O)CS,0.3
NC(=O)CS(=O)(=O)NCS,0.0

C13H16ClNO (±0.3 kcal/mol)

isomer,ΔH relative to the lowest isomer listed (kcal/mol)
CC(=O)N[C@@H]1CC[C@H](c2ccc(Cl)cc2)C1,0.0
CC(=O)N[C@@H]1CC[C@@H](c2ccc(Cl)cc2)C1,0.4

C14H21N4OP (±0.3 kcal/mol)

isomer,ΔH relative to the lowest isomer listed (kcal/mol)
CP(C)[C@@H]1CCC[C@@H]2CC[C@@]21C(=O)Nc1ncncn1,0.7
CP(C)[C@@H]1CCC[C@@H]2CC[C@]21C(=O)Nc1ncncn1,9.2
CP(C)[C@@H]1CCC[C@H]2CC[C@@]21C(=O)Nc1ncncn1,7.9
CP(C)[C@@H]1CCC[C@H]2CC[C@]21C(=O)Nc1ncncn1,0.0

C11H16FP (±0.6 kcal/mol)

isomer,ΔH relative to the lowest isomer listed (kcal/mol)
CC(C)(C)[P@@H]Cc1ccc(F)cc1,6.4
CP(C)C[C@@H](F)Cc1ccccc1,0.0

C13H22BN3O3S (±0.3 kcal/mol)

isomer,ΔH relative to the lowest isomer listed (kcal/mol)
COc1cn(/C=C(/SC)[C@@H]2CCCNCN2)cc1B(O)O,1.8
COc1cn(/C=C(\SC)[C@@H]2CCCNCN2)cc1B(O)O,0.0

C8H7F3O3 (±0.2 kcal/mol)

isomer,ΔH relative to the lowest isomer listed (kcal/mol)
C=C/C=C(/CC(=O)O)C(=O)C(F)(F)F,3.4
C=C/C=C(\CC(=O)O)C(=O)C(F)(F)F,0.0

C11H10ClNO3 (±0.7 kcal/mol)

isomer,ΔH relative to the lowest isomer listed (kcal/mol)
C=C[C@@H](O/C=C/c1ccc(Cl)cc1)[N+](=O)[O-],108.8
NC(=O)C(=O)CCC(=O)c1ccc(Cl)cc1,0.0
O=C(O)CCC(=O)/N=C/c1ccc(Cl)cc1,1.2
O=C(O)C/C=N\C(=O)Cc1ccc(Cl)cc1,6.3
O=C(/C=C/c1ccc([N+](=O)[O-])cc1)CCCl,83.6
CC(=O)CC(=O)O/N=C/c1ccc(Cl)cc1,44.3
Cc1occc1C(=O)c1cc(N)oc1CCl,35.2
CO[C@@H]1C(=O)NC(=O)[C@H]1c1ccc(Cl)cc1,4.4